Bond strengths, calculated (gas phase, 298.15 K, ±2 kJ/mol)

C#Cc1ccnc(C(=O)OC)n1:

bond	radicals formed	bond dissociation enthalpy (kJ/mol)
C-O	C#Cc1ccnc(C([O])=O)n1 + methyl radical ([CH3])	361.5
C-C	C#Cc1ccn[c]n1 + CO[C]=O	407.2
C-O	C#Cc1ccnc([C]=O)n1 + methoxy radical (C[O])	412.6
C-H	C#Cc1ccnc(C(=O)O[CH2])n1 + hydrogen atom ([H])	414.6
C-H	C#Cc1c[c]nc(C(=O)OC)n1 + hydrogen atom ([H])	448.3
C-H	C#Cc1[c]cnc(C(=O)OC)n1 + hydrogen atom ([H])	482.6
C-C	[C]#C + COC(=O)c1n[c]ccn1	551.7
C-H	[C]#Cc1ccnc(C(=O)OC)n1 + hydrogen atom ([H])	560.6

C=CC=C=Cc1ccc([N+](=O)[O-])cc1:

bond	radicals formed	bond dissociation enthalpy (kJ/mol)
C-N	C=CC=C=Cc1cc[c]cc1 + O=[N+][O-]	310.6
C-H	C=C[C]=C=Cc1ccc([N+](=O)[O-])cc1 + hydrogen atom ([H])	338.7
C-H	C=CC=C=[C]c1ccc([N+](=O)[O-])cc1 + hydrogen atom ([H])	338.9
C-C	vinyl radical ([CH]=C) + [CH]=C=Cc1ccc([N+](=O)[O-])cc1	368.0
C-C	[CH]=C=CC=C + O=[N+]([O-])c1cc[c]cc1	376.8
C-H	C=[C]C=C=Cc1ccc([N+](=O)[O-])cc1 + hydrogen atom ([H])	461.7
C-H	[CH]=CC=C=Cc1ccc([N+](=O)[O-])cc1 + hydrogen atom ([H])	469.0
C-H	C=CC=C=Cc1[c]cc([N+](=O)[O-])cc1 + hydrogen atom ([H])	475.9
C-H	C=CC=C=Cc1c[c]c([N+](=O)[O-])cc1 + hydrogen atom ([H])	482.9

CCc1c[nH]c2ccccc12:

bond	radicals formed	bond dissociation enthalpy (kJ/mol)
C-C	methyl radical ([CH3]) + [CH2]c1c[nH]c2ccccc12	321.5
C-H	C[CH]c1c[nH]c2ccccc12 + hydrogen atom ([H])	363.3
N-H	CCC1=C[N]c2ccccc21 + hydrogen atom ([H])	376.4
C-H	[CH2]Cc1c[nH]c2ccccc12 + hydrogen atom ([H])	424.5
C-C	ethyl radical ([CH2]C) + [c]1c[nH]c2ccccc12	457.2
C-H	CCc1c[nH]c2ccc[c]c12 + hydrogen atom ([H])	471.6
C-H	CCc1c[nH]c2c[c]ccc12 + hydrogen atom ([H])	472.3
C-H	CCc1c[nH]c2cc[c]cc12 + hydrogen atom ([H])	472.7
C-H	CCc1c[nH]c2[c]cccc12 + hydrogen atom ([H])	473.9
C-H	CCc1[c][nH]c2ccccc12 + hydrogen atom ([H])	497.5

C=CCN(C)C(=O)CO:

bond	radicals formed	bond dissociation enthalpy (kJ/mol)
C-N	allyl radical ([CH2]C=C) + C[N]C(=O)CO	322.5
C-H	C=C[CH]N(C)C(=O)CO + hydrogen atom ([H])	348.2
C-C	C=CCN(C)[C]=O + [CH2]O	356.2
C-H	C=CCN(C)C(=O)[CH]O + hydrogen atom ([H])	356.6
C-N	C=CC[N]C(=O)CO + methyl radical ([CH3])	383.1
C-O	[CH2]C(=O)N(C)CC=C + hydroxyl radical ([OH])	390.6
C-C	vinyl radical ([CH]=C) + [CH2]N(C)C(=O)CO	390.6
C-H	[CH2]N(CC=C)C(=O)CO + hydrogen atom ([H])	391.4
C-N	C=CC[N]C + O=[C]CO	397.5
C-H	C=[C]CN(C)C(=O)CO + hydrogen atom ([H])	456.5
O-H	C=CCN(C)C(=O)C[O] + hydrogen atom ([H])	457.6
C-H	[CH]=CCN(C)C(=O)CO + hydrogen atom ([H])	466.4

NCOC(=O)C(O)C=O:

bond	radicals formed	bond dissociation enthalpy (kJ/mol)
C-C	NCOC(=O)[CH]O + formyl radical ([CH]=O)	277.2
C-C	NCO[C]=O + O=C[CH]O	289.1
C-H	NCOC(=O)[C](O)C=O + hydrogen atom ([H])	318.4
C-O	NCOC(=O)[CH]C=O + hydroxyl radical ([OH])	369.9
C-O	[CH2]N + [O]C(=O)C(O)C=O	375.2
C-H	NCOC(=O)C(O)[C]=O + hydrogen atom ([H])	378.0
C-N	amino radical ([NH2]) + [CH2]OC(=O)C(O)C=O	384.2
C-H	N[CH]OC(=O)C(O)C=O + hydrogen atom ([H])	407.6
C-O	NC[O] + O=[C]C(O)C=O	415.6
N-H	[NH]COC(=O)C(O)C=O + hydrogen atom ([H])	435.5
O-H	NCOC(=O)C([O])C=O + hydrogen atom ([H])	459.5

O=C(CO)C(O)c1ccc(F)cc1:

bond	radicals formed	bond dissociation enthalpy (kJ/mol)
C-C	O=[C]CO + O[CH]c1ccc(F)cc1	300.7
C-H	O=C(CO)[C](O)c1ccc(F)cc1 + hydrogen atom ([H])	311.4
C-O	O=C([CH]c1ccc(F)cc1)CO + hydroxyl radical ([OH])	327.7
C-H	O=C([CH]O)C(O)c1ccc(F)cc1 + hydrogen atom ([H])	336.6
C-C	O=[C]C(O)c1ccc(F)cc1 + [CH2]O	355.6
C-C	O=C([CH]O)CO + Fc1cc[c]cc1	356.1
C-O	[CH2]C(=O)C(O)c1ccc(F)cc1 + hydroxyl radical ([OH])	370.8
O-H	[O]C(C(=O)CO)c1ccc(F)cc1 + hydrogen atom ([H])	449.1
O-H	[O]CC(=O)C(O)c1ccc(F)cc1 + hydrogen atom ([H])	452.8
C-H	O=C(CO)C(O)c1[c]cc(F)cc1 + hydrogen atom ([H])	473.0
C-H	O=C(CO)C(O)c1c[c]c(F)cc1 + hydrogen atom ([H])	482.5
C-F	O=C(CO)C(O)c1cc[c]cc1 + fluorine atom ([F])	529.4

COc1cccnc1CN:

bond	radicals formed	bond dissociation enthalpy (kJ/mol)
C-O	methyl radical ([CH3]) + NCc1ncccc1[O]	268.6
C-N	[CH2]c1ncccc1OC + amino radical ([NH2])	310.2
C-H	COc1cccnc1[CH]N + hydrogen atom ([H])	318.1
C-C	COc1[c]nccc1 + [CH2]N	379.4
C-H	[CH2]Oc1cccnc1CN + hydrogen atom ([H])	409.8
N-H	COc1cccnc1C[NH] + hydrogen atom ([H])	416.1
C-O	methoxy radical (C[O]) + NCc1[c]cccn1	425.0
C-H	COc1cc[c]nc1CN + hydrogen atom ([H])	454.2
C-H	COc1[c]ccnc1CN + hydrogen atom ([H])	468.1
C-H	COc1c[c]cnc1CN + hydrogen atom ([H])	472.9

OB(O)C1CN=NN1:

bond	radicals formed	bond dissociation enthalpy (kJ/mol)
C-H	OB(O)[C]1CN=NN1 + hydrogen atom ([H])	342.8
C-H	OB(O)C1[CH]N=NN1 + hydrogen atom ([H])	343.7
N-H	OB(O)C1CN=N[N]1 + hydrogen atom ([H])	381.1
C-B	O[B]O + [CH]1CN=NN1	396.8
O-H	[O]B(O)C1CN=NN1 + hydrogen atom ([H])	486.2
B-O	hydroxyl radical ([OH]) + O[B]C1CN=NN1	634.1